Distorted molecules, computed positions (Å) and forces (eV/Å, ±0.009). Atoms in the order of the SMILES, hydrogens last

# C=CO[C@H](/C=C/COC)C(C)=O

Energy above the relaxed shape: 10.239 eV

26
positions, forces
C 2.216 -0.641 2.426 0.968 5.048 -0.085
C 1.788 0.661 2.095 7.389 -0.212 0.347
O 0.806 1.104 1.364 -2.476 -0.588 -0.486
C -0.441 0.084 1.410 0.224 8.380 0.492
C -0.379 -0.779 0.411 -0.990 -2.248 0.294
C 0.538 -0.770 -0.437 -1.999 -6.448 -6.331
C 0.204 -1.805 -1.618 11.921 3.268 0.170
O 0.603 -1.292 -2.872 -5.264 3.138 -3.053
C -0.837 -0.672 -3.403 4.189 6.163 1.323
C -1.686 1.077 1.158 5.232 0.561 3.407
C -1.416 2.420 0.676 -7.844 2.969 4.152
O -2.653 0.777 1.695 -5.933 -2.393 1.846
H 1.509 -1.354 2.363 -1.793 -2.874 -0.200
H 3.246 -0.812 2.798 -1.180 0.248 -0.089
H 2.854 1.550 2.124 -3.648 -2.446 0.029
H -0.211 -0.130 2.354 -0.879 -1.616 4.078
H -1.179 -1.344 0.163 -2.517 -2.067 0.223
H 1.116 -0.049 -0.734 4.073 3.449 -0.869
H 1.280 -2.515 -1.831 -2.085 0.877 2.390
H -0.351 -2.556 -1.819 -5.462 -4.527 0.300
H -1.046 0.343 -2.700 0.245 -3.171 -0.937
H -0.811 -0.027 -4.333 0.721 -1.711 0.378
H -1.593 -1.354 -3.409 -1.730 -2.064 0.250
H -2.591 2.933 0.627 3.664 -1.391 -0.827
H -0.819 3.076 1.221 0.942 0.447 1.392
H -0.909 2.067 -0.023 4.234 -0.790 -8.192

# C=C[C@H](OC/C=C\S)c1ccccc1

Energy above the relaxed shape: 0.215 eV

28
positions, forces
C 0.716 3.135 0.428 -0.006 0.040 0.008
C 1.184 1.971 -0.015 0.013 -0.027 -0.005
C 0.344 0.767 -0.323 -0.015 0.020 -0.003
O -1.020 1.129 -0.167 0.008 -0.057 0.067
C -1.941 0.081 -0.456 0.030 0.020 0.004
C -1.820 -0.513 -1.832 -0.008 -0.166 -0.061
C -1.737 0.172 -2.978 0.040 0.394 0.595
S -1.672 1.932 -3.095 -0.444 -0.972 -4.193
C 0.717 -0.405 0.559 0.004 0.000 0.014
C 1.188 -1.590 0.005 -0.001 0.013 -0.023
C 1.514 -2.672 0.820 -0.003 -0.010 0.019
C 1.357 -2.573 2.197 -0.004 0.014 -0.010
C 0.880 -1.389 2.756 0.001 -0.004 0.000
C 0.567 -0.309 1.942 0.003 -0.012 0.013
H -0.340 3.289 0.592 0.007 -0.006 -0.003
H 1.389 3.956 0.630 -0.009 -0.011 -0.002
H 2.247 1.830 -0.172 -0.005 -0.003 0.005
H 0.523 0.477 -1.366 0.003 -0.005 -0.007
H -1.844 -0.710 0.290 0.001 -0.014 0.005
H -2.921 0.545 -0.333 -0.003 -0.006 -0.011
H -1.824 -1.594 -1.900 -0.022 -0.014 0.018
H -1.689 -0.359 -3.919 0.016 0.238 -0.058
H -1.544 2.219 -1.903 0.382 0.579 3.627
H 1.296 -1.668 -1.070 -0.001 -0.004 0.004
H 1.880 -3.588 0.380 0.007 -0.007 -0.003
H 1.605 -3.411 2.832 0.001 -0.002 0.001
H 0.758 -1.310 3.828 0.001 0.003 0.003
H 0.201 0.614 2.371 0.001 0.002 -0.004

# CO/C=N\COC(C)=O

Energy above the relaxed shape: 4.787 eV

18
positions, forces
C 2.662 -2.251 -1.378 -0.462 -1.538 5.034
O 1.546 -1.373 -1.209 1.629 2.040 1.643
C 1.705 -0.516 0.108 9.552 -12.021 -5.632
N 0.862 0.131 0.450 -9.905 9.536 1.759
C -0.123 0.586 -0.655 -2.445 -1.943 10.085
O -1.025 1.470 0.149 3.265 0.958 -4.703
C -2.014 0.920 0.735 -1.621 -2.108 6.081
C -2.695 2.076 1.513 -6.660 -1.607 -4.363
O -2.141 -0.273 1.098 0.039 2.514 -2.303
H 3.709 -1.856 -1.224 -1.286 0.019 -0.928
H 2.354 -2.756 -2.229 0.623 -1.065 -1.815
H 2.624 -3.166 -0.406 0.053 2.384 -2.652
H 2.527 -1.104 0.581 -0.437 1.283 0.353
H 0.312 0.868 -1.456 2.881 3.352 -4.927
H -0.723 -0.211 -0.850 -1.411 -2.473 -0.723
H -3.643 1.823 2.099 1.801 -0.282 -0.470
H -3.197 2.806 0.725 1.026 -1.408 1.020
H -2.111 2.717 1.973 3.359 2.357 2.539